Calculated enthalpies of isomers (gas phase, 298.15 K)

C6H9NO2 (±0.018 eV)

isomer	relative enthalpy (eV)
NC[C@@H]1C=C(C(=O)O)C1	0.000
COC(=O)C1=C[C@@H](N)C1	0.401
CN(C)C1=C[C@@H]1C(=O)O	1.104
COC(=O)[C@@H]1C=C1CN	1.308
COC(=O)C1=C[C@@H]1CN	1.577
O=[N+]([O-])[C@@H]1CC=CCC1	1.841
O=[N+]([O-])[C@@H]1C=CCCC1	1.898
CC(C)C1=C[C@@H]1[N+](=O)[O-]	3.639

C13H15N5O5S (±0.015 eV)

isomer	relative enthalpy (eV)
CO[C@@H]1CO[C@]2(C(=O)Oc3cnnc4nnoc34)CNCS[C@H]2C1	0.000
CO[C@@H]1CO[C@@]2(C(=O)Oc3cnnc4nnoc34)CNCS[C@@H]2C1	0.028
CO[C@@H]1CO[C@@]2(C(=O)Oc3cnnc4nnoc34)CNCS[C@H]2C1	0.111
CO[C@@H]1CO[C@]2(C(=O)Oc3cnnc4nnoc34)CNCS[C@@H]2C1	0.243

C5H9NO2S (±0.018 eV)

isomer	relative enthalpy (eV)
C[C@@]1(C(=O)O)CSCN1	0.000
NC(=O)[C@@H]1OCC[C@H]1S	0.189
O/N=C/[C@@H]1CCOCS1	2.567
C=C(NO)[C@@H]1CSCO1	3.012
O=[N+]([O-])[C@@H](S)C1CCC1	3.854

C6H7FO (±0.008 eV)

isomer	relative enthalpy (eV)
C=C/C=C/C(=O)CF	0.000
C=C/C=C\C(=O)CF	0.083

C7H15BO6S (±0.011 eV)

isomer	relative enthalpy (eV)
CS(=O)(=O)[C@@H]1CCCCO[C@]1(O)B(O)O	0.000
CS(=O)(=O)[C@@H]1CCCCO[C@@]1(O)B(O)O	0.128

C6H9FO3 (±0.009 eV)

isomer	relative enthalpy (eV)
O=C(O)C/C=C/[C@@H](O)CF	0.000
O=C(O)C/C=C\[C@@H](O)CF	0.002